Deprotonation enthalpies (calculated, isolated molecules, 298.15 K, ±2 kJ/mol):

CC(C)(C)C1CCCC(C=O)C1

{"ion_formed": "CC(C)(C)C1CCC[C-](C=O)C1", "atom": "C", "deprotonation_enthalpy_kj_per_mol": 1516}

CC(C)(C)C1CCCC(CN)C1

{"ion_formed": "CC(C)(C)C1CCCC(C[NH-])C1", "atom": "N", "deprotonation_enthalpy_kj_per_mol": 1649}

CC(C)(C)C1CCCC(CO)C1

{"ion_formed": "CC(C)(C)C1CCCC(C[O-])C1", "atom": "O", "deprotonation_enthalpy_kj_per_mol": 1563}

CC(C)(C)C1CCCC(O)C1

{"ion_formed": "CC(C)(C)C1CCCC([O-])C1", "atom": "O", "deprotonation_enthalpy_kj_per_mol": 1561}

CC(C)(C)C1CCCC(S)C1

{"ion_formed": "CC(C)(C)C1CCCC([S-])C1", "atom": "S", "deprotonation_enthalpy_kj_per_mol": 1473}

CC(C)(C)C1CCCC([N+](=O)[O-])C1

{"ion_formed": "CC(C)(C)C1CCC[C-]([N+](=O)[O-])C1", "atom": "C", "deprotonation_enthalpy_kj_per_mol": 1493}

CC(C)C1CCCC(C#N)C1

{"ion_formed": "CC(C)C1CCC[C-](C#N)C1", "atom": "C", "deprotonation_enthalpy_kj_per_mol": 1566}

CC(C)C1CCCC(C(=O)O)C1

{"ion_formed": "CC(C)C1CCCC(C(=O)[O-])C1", "atom": "O", "deprotonation_enthalpy_kj_per_mol": 1438}
{"ion_formed": "CC(C)C1CCC[C-](C(=O)O)C1", "atom": "C", "deprotonation_enthalpy_kj_per_mol": 1538}